Calculated effects of one substituent (isolated molecules, 298.15 K, ±2 kJ/mol):

Bond dissociation enthalpy

substituent	molecule	product	bond dissociation enthalpy (kJ/mol)
bromo	CC(=O)OC(Br)CO	C[C]=O + [O]C(Br)CO	401.1
trifluoromethoxy	CC(=O)OC(CO)OC(F)(F)F	C[C]=O + [O]C(CO)OC(F)(F)F	405.3
hydroxymethyl	CC(=O)OC(CO)CO	C[C]=O + [O]C(CO)CO	416.7
H	CC(=O)OCCO	C[C]=O + [O]CCO	417.7
methyl	CC(=O)OC(C)CO	C[C]=O + CC([O])CO	418.2
2-furyl	CC(=O)OC(CO)c1ccco1	C[C]=O + [O]C(CO)c1ccco1	422.4

substituent	molecule	product	bond dissociation enthalpy (kJ/mol)
methylsulfonyl	CS(=O)(=O)CCCC(F)(F)F	[CH2]CS(C)(=O)=O + [CH2]C(F)(F)F	381.6
carboxy	O=C(O)CCCC(F)(F)F	[CH2]CC(=O)O + [CH2]C(F)(F)F	389.3
propargyl	C#CCCCCC(F)(F)F	C#CCC[CH2] + [CH2]C(F)(F)F	389.4
ethyl	CCCCCC(F)(F)F	[CH2]CCC + [CH2]C(F)(F)F	389.6
nitro	O=[N+]([O-])CCCC(F)(F)F	[CH2]C[N+](=O)[O-] + [CH2]C(F)(F)F	390.0
vinyl	C=CCCCC(F)(F)F	[CH2]CC=C + [CH2]C(F)(F)F	391.2
4-aminophenyl	Nc1ccc(CCCC(F)(F)F)cc1	[CH2]Cc1ccc(N)cc1 + [CH2]C(F)(F)F	393.3
acetamido	CC(=O)NCCCC(F)(F)F	[CH2]CNC(C)=O + [CH2]C(F)(F)F	394.0

Deprotonation enthalpy

substituent	molecule	product	deprotonation enthalpy (kJ/mol)
carbamoyl	CN(CO)C(=O)CC(N)=O	CN(CO)C(=O)[CH-]C(N)=O	1440.1
2-thienyl	CN(CO)C(=O)Cc1cccs1	CN(CO)C(=O)[CH-]c1cccs1	1456.4
phenyl	CN(CO)C(=O)Cc1ccccc1	CN(CO)C(=O)[CH-]c1ccccc1	1469.3
acetoxy	CC(=O)OCC(=O)N(C)CO	CC(=O)O[CH-]C(=O)N(C)CO	1516.5
tert-butyl	CN(CO)C(=O)CC(C)(C)C	CN(CO)C(=O)[CH-]C(C)(C)C	1523.0
hydroxy	CN(CO)C(=O)CO	CN(CO)C(=O)[CH-]O	1529.5
isopropyl	CC(C)CC(=O)N(C)CO	CC(C)[CH-]C(=O)N(C)CO	1531.0
H	CC(=O)N(C)CO	[CH2-]C(=O)N(C)CO	1540.4